Calculated positions (Å) and forces (eV/Å, ±0.009), distorted molecules. Atoms in the order of the SMILES, hydrogens last

C/C(=C/CC#N)B(O)O

Energy above the relaxed shape: 5.290 eV

C1: at (-0.006, -1.772, -1.220); force (-15.853, 0.105, 5.050)
C2: at (-0.102, -0.548, -0.356); force (4.400, -1.904, 2.603)
C3: at (-0.909, 0.471, -0.412); force (-1.178, 0.908, 0.026)
C4: at (-0.986, 1.687, 0.641); force (-3.849, -0.788, -8.244)
C5: at (-0.926, 2.828, -0.410); force (-1.694, -18.011, 12.455)
N6: at (-0.855, 3.742, -0.897); force (1.412, 17.748, -10.296)
B7: at (1.138, -0.602, 0.719); force (-1.904, -0.075, 3.394)
O8: at (1.865, -1.806, 0.979); force (-1.291, 0.672, -3.511)
O9: at (1.054, 0.397, 1.804); force (4.276, -3.725, 1.204)
H10: at (0.800, -1.780, -1.522); force (14.016, -0.782, -6.055)
H11: at (-0.353, -2.781, -0.811); force (0.793, 1.484, 0.214)
H12: at (-0.783, -1.591, -1.947); force (0.224, -0.263, -1.108)
H13: at (-1.600, 0.403, -1.286); force (-0.133, 0.775, 1.049)
H14: at (-0.176, 1.771, 1.217); force (2.293, 0.059, 2.777)
H15: at (-2.047, 1.536, 0.902); force (0.821, 0.795, 1.073)
H16: at (1.698, -2.399, 0.138); force (0.667, 1.531, 2.758)
H17: at (1.775, 0.055, 2.597); force (-2.997, 1.471, -3.389)

CN(/C=C\CC#N)CC(F)F

Energy above the relaxed shape: 5.493 eV

C1: at (1.460, -0.440, 0.262); force (-5.873, -10.559, -3.235)
N2: at (-0.113, -0.535, 0.565); force (14.947, -1.154, 10.792)
C3: at (-1.016, -0.424, -0.184); force (-12.664, 1.271, -7.066)
C4: at (-1.187, -0.115, -1.492); force (-1.491, 0.708, -2.184)
C5: at (-0.104, 0.233, -2.526); force (-0.774, 5.554, 4.216)
C6: at (0.481, -0.835, -3.038); force (0.275, -1.816, -1.904)
N7: at (0.909, -1.706, -3.605); force (1.936, -3.542, -1.793)
C8: at (-0.266, -0.337, 2.086); force (-3.502, 0.069, -2.721)
C9: at (-0.341, 1.098, 2.230); force (1.698, 6.002, 3.415)
F10: at (0.960, 1.725, 2.023); force (-2.877, -1.648, 0.184)
F11: at (-0.511, 1.514, 3.914); force (0.115, -1.456, -4.118)
H12: at (1.561, -1.031, -0.801); force (-0.065, 1.337, 2.651)
H13: at (1.759, 0.413, 0.137); force (2.880, 9.358, -1.040)
H14: at (2.017, -0.985, 0.969); force (0.196, -0.589, 1.038)
H15: at (-2.027, -0.592, 0.381); force (1.410, 0.243, -1.251)
H16: at (-2.223, -0.100, -2.005); force (1.722, -0.346, 1.553)
H17: at (0.779, 0.699, -2.000); force (-0.882, 0.182, -0.009)
H18: at (-0.352, 1.036, -3.250); force (-0.370, -0.837, 0.241)
H19: at (0.465, -0.639, 2.768); force (1.415, -1.287, 0.309)
H20: at (-1.281, -0.747, 2.301); force (0.859, 0.127, 0.281)
H21: at (-1.104, 1.819, 1.774); force (1.048, -1.617, 0.643)